**Geometry, calculated (isolated molecules, Å, at the energy minimum)**

**N#CCCC[C@H](Cl)c1ccc(F)cc1, C11H11ClFN**

25
N#CCCC[C@H](Cl)c1ccc(F)cc1 C11H11ClFN
N 1.752 2.290 2.516
C 0.981 1.517 2.897
C 0.005 0.509 3.314
C 0.263 -0.847 2.651
C 0.421 -0.773 1.137
C -0.684 -0.023 0.406
Cl -2.284 -0.763 0.796
C -0.453 0.011 -1.077
C 0.013 1.184 -1.664
C 0.311 1.232 -3.022
C 0.130 0.088 -3.774
F 0.410 0.124 -5.086
C -0.336 -1.094 -3.224
C -0.624 -1.125 -1.868
H -0.989 0.877 3.060
H 0.044 0.415 4.398
H -0.568 -1.502 2.907
H 1.168 -1.285 3.072
H 0.490 -1.782 0.728
H 1.354 -0.261 0.887
H -0.756 0.999 0.772
H 0.152 2.069 -1.057
H 0.673 2.134 -3.492
H -0.469 -1.961 -3.853
H -1.004 -2.035 -1.423

Rotational constants (GHz): 1.052, 0.321, 0.269

**CC[C@](C)(Cl)c1cnnc2n[nH]c(NC(F)(F)F)c12, C10H11ClF3N5**

30
CC[C@](C)(Cl)c1cnnc2n[nH]c(NC(F)(F)F)c12 C10H11ClF3N5
C 1.847 0.994 -1.487
C 1.739 0.412 -0.082
C 0.722 1.142 0.801
C 1.161 2.566 1.094
Cl 0.718 0.294 2.424
C -0.674 1.033 0.236
C -1.358 2.140 -0.197
N -2.601 2.152 -0.789
N -3.249 1.053 -0.990
C -2.651 -0.098 -0.584
N -3.247 -1.290 -0.730
N -2.363 -2.124 -0.181
C -1.225 -1.558 0.277
N -0.255 -2.347 0.901
C 0.410 -3.320 0.143
F -0.441 -4.274 -0.257
F 1.359 -3.874 0.882
F 0.988 -2.856 -0.978
C -1.367 -0.190 0.033
H 0.884 0.984 -1.996
H 2.218 2.017 -1.479
H 2.541 0.396 -2.075
H 1.458 -0.635 -0.156
H 2.704 0.452 0.423
H 1.223 3.144 0.173
H 0.470 3.058 1.774
H 2.147 2.544 1.552
H -0.940 3.129 -0.102
H -2.568 -3.109 -0.159
H 0.351 -1.835 1.527

Rotational constants (GHz): 0.451, 0.317, 0.232

**C=CCS/C=C/c1ccc(OC)cc1, C12H14OS**

28
C=CCS/C=C/c1ccc(OC)cc1 C12H14OS
C 0.148 -4.520 -1.182
C 1.336 -4.232 -1.713
C 1.524 -3.280 -2.845
S 2.470 -1.805 -2.353
C 1.364 -1.110 -1.194
C 1.227 0.216 -1.045
C 0.410 0.881 -0.029
C -0.180 0.203 1.049
C -0.970 0.867 1.965
C -1.191 2.243 1.840
O -1.981 2.802 2.794
C -2.201 4.196 2.701
C -0.605 2.940 0.790
C 0.186 2.252 -0.128
H -0.761 -4.078 -1.572
H 0.053 -5.208 -0.354
H 2.236 -4.673 -1.303
H 2.125 -3.726 -3.637
H 0.570 -2.970 -3.268
H 0.842 -1.818 -0.561
H 1.752 0.870 -1.734
H -0.007 -0.857 1.180
H -1.423 0.346 2.796
H -1.263 4.749 2.776
H -2.842 4.454 3.538
H -2.701 4.455 1.767
H -0.752 4.002 0.671
H 0.635 2.801 -0.947

Rotational constants (GHz): 1.650, 0.212, 0.191

**FC(F)(F)c1c[nH]c(S[C@H]2CCC[C@H]3CCCCC[C@@H]3OC2)c1, C17H24F3NOS**

47
FC(F)(F)c1c[nH]c(S[C@H]2CCC[C@H]3CCCCC[C@@H]3OC2)c1 C17H24F3NOS
F 5.893 -2.574 -0.980
C 4.953 -3.472 -1.309
F 5.398 -4.129 -2.391
F 4.910 -4.377 -0.317
C 3.642 -2.827 -1.536
C 3.389 -1.479 -1.437
N 2.078 -1.283 -1.734
C 1.470 -2.490 -1.981
S -0.195 -2.644 -2.468
C -1.129 -1.885 -1.085
C -0.568 -2.284 0.277
C -1.193 -1.575 1.487
C -0.545 -0.259 1.955
C -1.038 1.049 1.313
C -0.950 2.247 2.278
C -2.123 3.216 2.156
C -2.183 4.008 0.856
C -2.151 3.176 -0.425
C -0.772 2.608 -0.757
C -0.261 1.388 0.040
O -0.097 0.254 -0.816
C -1.289 -0.382 -1.244
C 2.426 -3.476 -1.872
H 4.043 -0.668 -1.172
H 1.547 -0.432 -1.599
H -2.120 -2.328 -1.218
H 0.508 -2.108 0.290
H -0.703 -3.361 0.378
H -2.265 -1.420 1.331
H -1.119 -2.271 2.324
H -0.747 -0.179 3.025
H 0.542 -0.336 1.854
H -2.099 0.916 1.084
H -0.927 1.870 3.301
H -0.006 2.783 2.132
H -2.089 3.921 2.989
H -3.050 2.647 2.273
H -1.346 4.712 0.825
H -3.092 4.613 0.865
H -2.905 2.386 -0.385
H -2.440 3.824 -1.255
H -0.743 2.319 -1.809
H -0.048 3.419 -0.654
H 0.766 1.588 0.356
H -2.133 -0.053 -0.636
H -1.502 -0.127 -2.284
H 2.264 -4.528 -2.022

Rotational constants (GHz): 0.462, 0.107, 0.101

**FC(F)(F)c1c[nH]c(S[C@H]2CCC[C@@H]3CCCCC[C@H]3OC2)c1, C17H24F3NOS**

47
FC(F)(F)c1c[nH]c(S[C@H]2CCC[C@@H]3CCCCC[C@H]3OC2)c1 C17H24F3NOS
F 0.570 0.938 -7.524
C 1.394 1.093 -6.477
F 2.298 2.020 -6.820
F 2.050 -0.069 -6.341
C 0.667 1.474 -5.245
C 0.852 2.641 -4.541
N -0.004 2.617 -3.487
C -0.742 1.452 -3.496
S -1.970 1.130 -2.305
C -1.051 0.219 -1.012
C -0.477 -1.093 -1.529
C 0.221 -1.975 -0.484
C -0.546 -2.144 0.835
C -0.073 -1.337 2.057
C -0.984 -1.697 3.242
C -0.332 -1.747 4.621
C 0.547 -0.546 4.976
C 0.066 0.782 4.395
C 0.544 1.010 2.964
C -0.073 0.180 1.842
O 0.691 0.511 0.679
C -0.030 1.137 -0.355
C -0.341 0.723 -4.593
H 1.518 3.465 -4.722
H -0.121 3.344 -2.804
H -1.855 0.011 -0.301
H 0.221 -0.877 -2.342
H -1.304 -1.655 -1.969
H 0.344 -2.957 -0.945
H 1.220 -1.598 -0.279
H -0.491 -3.192 1.137
H -1.614 -1.949 0.679
H 0.959 -1.639 2.274
H -1.821 -0.993 3.258
H -1.432 -2.675 3.053
H -1.131 -1.837 5.361
H 0.264 -2.659 4.704
H 1.568 -0.716 4.625
H 0.610 -0.473 6.063
H 0.463 1.597 5.002
H -1.023 0.859 4.461
H 0.396 2.057 2.688
H 1.622 0.834 2.925
H -1.115 0.495 1.695
H 0.717 1.436 -1.093
H -0.535 2.040 0.011
H -0.735 -0.235 -4.885

Rotational constants (GHz): 0.610, 0.086, 0.085